**Enthalpies of isomers, computed (gas phase, 298.15 K)**

**C17H26N2O2 (±0.9 kcal/mol)**

isomer	ΔH relative to the lowest isomer listed (kcal/mol)
OCC[C@H]1CC[C@H]([C@@H](O)C2CNCNC2)c2ccccc21	0.0
CCc1cc(C(N)=O)c(N(C)C)c(C=O)c1C(C)(C)CC	3.8
CC(=O)[C@]1(CCc2ccccc2CCO)CCC[C@H]1NN	12.0
CO[C@H]1C[C@@H](N)CC[C@H]1/N=C/[C@H]1CCc2ccoc2CC1	19.3
C=C(NO)c1cccn1C(=O)C[C@H](C)C1CCCCCC1	38.0

**C9H15F (±0.2 kcal/mol)**

isomer	ΔH relative to the lowest isomer listed (kcal/mol)
F[C@@H]1CC[C@@H](C2CC2)CC1	0.0
F[C@@H]1CC[C@H](C2CC2)CC1	0.0